**Bond dissociation enthalpies of [N-]=[N+]=NCC=CCC(F)(F)F, calculated (gas phase, 298.15 K, machine-learned potential, ±2 kJ/mol)**

bond: radicals formed | bond dissociation enthalpy (kJ/mol)
C-N: [N]=[N+]=[N-] + [CH2]C=CCC(F)(F)F | 240.3
C-H: [N-]=[N+]=N[CH]C=CCC(F)(F)F + hydrogen atom, [H] | 332.2
C-C: [CH2]C=CCN=[N+]=[N-] + F[C](F)F | 361.1
C-H: [N-]=[N+]=NCC=C[CH]C(F)(F)F + hydrogen atom, [H] | 376.5
C-C: [CH2]N=[N+]=[N-] + [CH]=CCC(F)(F)F | 389.6
C-C: [CH]=CCN=[N+]=[N-] + [CH2]C(F)(F)F | 435.8
C-H: [N-]=[N+]=NCC=[C]CC(F)(F)F + hydrogen atom, [H] | 462.1
C-H: [N-]=[N+]=NC[C]=CCC(F)(F)F + hydrogen atom, [H] | 462.7
C-F: [N-]=[N+]=NCC=CC[C](F)F + fluorine atom, [F] | 534.5